Conformers of C=CC(CN(C)C)(OC)OC (calculated, gas phase, atoms numbered as in the SMILES, hydrogens last, ±0.4 kJ/mol)

conformer: shape | ΔE (kJ/mol)
1: C1-C2-C3-C4 131°; C2-C3-C4-N5 -45°; C3-C4-N5-C6 166°; C2-C3-O8-C9 61°; C2-C3-O10-C11 -178° | 0.00
2: C1-C2-C3-C4 -117°; C2-C3-C4-N5 -49°; C3-C4-N5-C6 153°; C2-C3-O8-C9 180°; C2-C3-O10-C11 -59° | 0.56
3: C1-C2-C3-C4 -112°; C2-C3-C4-N5 -169°; C3-C4-N5-C6 -149°; C2-C3-O8-C9 -62°; C2-C3-O10-C11 179° | 5.58
4: C1-C2-C3-C4 108°; C2-C3-C4-N5 47°; C3-C4-N5-C6 58°; C2-C3-O8-C9 -180°; C2-C3-O10-C11 58° | 11.17
5: C1-C2-C3-C4 -142°; C2-C3-C4-N5 164°; C3-C4-N5-C6 -172°; C2-C3-O8-C9 -70°; C2-C3-O10-C11 -73° | 11.95